Conformers (calculated, gas phase, atoms numbered as in the SMILES, hydrogens last, from a machine-learned potential, ±0.1 kcal/mol)

O=C(N[C@@H]1CCCC[C@H]2OCOC[C@@H]12)[C@@H]1SCCc2ccccc21

conformer: shape | relative energy (kcal/mol)
- 1: O1-C2-N3-C4 -2°; C2-N3-C4-C5 61°; O1-C2-C15-S16 -143°; C8 on C9 axial; C4 on C14 equatorial | 0.00
- 2: O1-C2-N3-C4 5°; C2-N3-C4-C5 -149°; O1-C2-C15-S16 -176°; C8 on C9 axial; C4 on C14 equatorial | 0.49
- 3: O1-C2-N3-C4 1°; C2-N3-C4-C5 65°; O1-C2-C15-S16 -154° | 1.15
- 4: O1-C2-N3-C4 -10°; C2-N3-C4-C5 -75°; O1-C2-C15-S16 95°; C8 on C9 axial; C4 on C14 equatorial | 2.15
- 5: O1-C2-N3-C4 0°; C2-N3-C4-C5 -85°; O1-C2-C15-S16 -22° | 2.46

O=C(NC1CCCCCC1)N[C@@]12CCC[C@@H]1NCSC2

- 1: O1-C2-N3-C4 14°; C2-N3-C4-C5 -162°; O1-C2-N11-C12 12°; C2-N11-C12-C13 -63°; N11 on C12 axial; C13 on C12 equatorial; C15 on C16 axial | 0.00
- 2: O1-C2-N3-C4 -11°; C2-N3-C4-C5 159°; O1-C2-N11-C12 -13°; C2-N11-C12-C13 62°; N11 on C12 axial; C13 on C12 equatorial; C15 on C16 axial | 0.33
- 3: O1-C2-N3-C4 -8°; C2-N3-C4-C5 -156°; O1-C2-N11-C12 -9°; C2-N11-C12-C13 -165°; hydrogen bond N17-H···O1 2.23 Å | 0.73
- 4: O1-C2-N3-C4 -171°; C2-N3-C4-C5 -164°; O1-C2-N11-C12 8°; C2-N11-C12-C13 -172°; hydrogen bond N17-H···O1 2.19 Å | 0.99
- 5: O1-C2-N3-C4 13°; C2-N3-C4-C5 -165°; O1-C2-N11-C12 12°; C2-N11-C12-C13 -62° | 1.04

O=C(NC1CCCCCC1)N[C@@]12CCC[C@H]1NCSC2

- 1: O1-C2-N3-C4 -11°; C2-N3-C4-C5 161°; O1-C2-N11-C12 -15°; C2-N11-C12-C13 73°; N11 on C12 axial; C13 on C12 equatorial; C15 on C16 equatorial | 0.00
- 2: O1-C2-N3-C4 -9°; C2-N3-C4-C5 -71°; O1-C2-N11-C12 -16°; C2-N11-C12-C13 74°; N11 on C12 axial; C13 on C12 equatorial; C15 on C16 equatorial | 0.91
- 3: O1-C2-N3-C4 -171°; C2-N3-C4-C5 -168°; O1-C2-N11-C12 -15°; C2-N11-C12-C13 69°; N11 on C12 axial; C13 on C12 equatorial; C15 on C16 equatorial | 1.45
- 4: O1-C2-N3-C4 179°; C2-N3-C4-C5 -158°; O1-C2-N11-C12 -14°; C2-N11-C12-C13 73°; N11 on C12 axial; C13 on C12 equatorial; C15 on C16 equatorial | 1.97
- 5: O1-C2-N3-C4 15°; C2-N3-C4-C5 -156°; O1-C2-N11-C12 -17°; C2-N11-C12-C13 75°; N11 on C12 axial; C13 on C12 equatorial; C15 on C16 equatorial; hydrogen bond N11-H···N17 2.26 Å | 3.10

O=C(NC1CCCCCC1)c1ccc2c(ccc3cnoc32)c1

- 1: O1-C2-N3-C4 -2°; C2-N3-C4-C5 -155°; O1-C2-C11-C12 -158° | 0.00
- 2: O1-C2-N3-C4 3°; C2-N3-C4-C5 75°; O1-C2-C11-C12 -23° | 0.07
- 3: O1-C2-N3-C4 -1°; C2-N3-C4-C5 -153°; O1-C2-C11-C12 28° | 0.10
- 4: O1-C2-N3-C4 6°; C2-N3-C4-C5 76°; O1-C2-C11-C12 156° | 0.42
- 5: O1-C2-N3-C4 1°; C2-N3-C4-C5 -151°; O1-C2-C11-C12 29° | 1.00